## Enthalpies of isomers (computed, isolated molecules, 298.15 K)

### C10H13N (±2 kJ/mol)

isomer	relative enthalpy (kJ/mol)
N#C[C@H]1CCC=C[C@@H]1C1CC1	111
C/C(=C/N)c1ccc(C)cc1	0
C=C(C)c1ccc(C2CC2)[nH]1	108
CCc1cccnc1C1CC1	55

### C10H17NOS (±1 kJ/mol)

isomer	relative enthalpy (kJ/mol)
CC(=O)N[C@]12CCCS[C@H]1CCC2	2
CC(=O)N[C@]12CCCS[C@@H]1CCC2	0

### C7H13FSi (±0.8 kJ/mol)

isomer	relative enthalpy (kJ/mol)
C=C[C@H](F)C[C@H]([SiH3])C=C	0
C=C[C@H](F)C[C@@H]([SiH3])C=C	0

### C10H19N (±0.9 kJ/mol)

isomer	relative enthalpy (kJ/mol)
C=C(C)/C(CC(C)(C)C)=N\C	7
C=C(C)/C(CC(C)(C)C)=N/C	0

### C8H14Si (±0.8 kJ/mol)

isomer	relative enthalpy (kJ/mol)
CC/C=C/C=C\C=C/[SiH3]	14
CC/C=C/C=C/C=C/[SiH3]	0
CC/C=C/C=C\C=C\[SiH3]	6
CC/C=C/C=C/C=C\[SiH3]	6

### C17H25N3O (±1.3 kJ/mol)

isomer	relative enthalpy (kJ/mol)
c1cc(CO[C@]23CCCC[C@]24NCC[C@@H]4CCN3)ccn1	8
c1cc(CO[C@]23CCCC[C@@]24NCC[C@@H]4CCN3)ccn1	87
c1cc(CO[C@]23CCCC[C@@]24NCC[C@H]4CCN3)ccn1	8
c1cc(CO[C@]23CCCC[C@]24NCC[C@H]4CCN3)ccn1	0